A distorted molecule, computed positions (Å), displacements from the relaxed shape (Å), forces (eV/Å, ±0.009) and work on the way back, half of force times distance (eV). Atoms in the order of the SMILES, hydrogens last

**CC(=O)CCNC(=O)Cc1ccc(Cl)cc1**

30
positions, displacements, forces, work
C 2.177 -1.514 0.518 0.053 0.028 -0.012 -5.516 1.661 4.601 0.151
C 2.112 0.039 0.583 0.068 0.082 -0.029 -1.696 -4.271 3.243 0.280
O 1.875 0.459 1.730 0.040 -0.073 0.069 0.548 1.159 -2.383 0.114
C 2.168 0.682 -0.727 -0.035 -0.034 -0.038 1.033 2.484 1.124 0.082
C 1.739 2.151 -0.519 -0.065 -0.027 0.044 6.509 2.019 -1.949 0.282
N 0.455 2.274 -0.135 0.036 -0.026 0.006 -2.306 -0.001 2.667 0.033
C -0.485 1.938 -0.993 0.091 -0.038 0.015 -4.456 -0.845 -4.207 0.218
O -0.451 1.866 -2.281 -0.042 -0.031 -0.068 1.274 0.320 4.041 0.169
C -1.892 1.567 -0.375 0.008 -0.055 -0.022 0.737 2.316 0.390 0.065
C -1.896 0.134 -0.014 -0.047 -0.024 -0.021 0.380 1.126 3.513 0.059
C -1.936 -0.801 -0.957 -0.040 0.008 0.042 -0.166 -1.938 -3.140 0.070
C -1.807 -2.178 -0.714 -0.034 -0.020 -0.016 -0.024 0.910 1.120 0.018
C -1.644 -2.525 0.620 -0.049 0.018 -0.007 0.254 -3.232 -1.867 0.029
Cl -1.424 -4.296 1.050 -0.001 -0.072 0.043 -0.240 1.701 -0.409 0.070
C -1.570 -1.611 1.597 -0.028 -0.007 -0.048 0.239 0.137 3.057 0.077
C -1.694 -0.286 1.343 -0.025 -0.030 0.018 -0.344 2.624 -0.898 0.043
H 2.236 -1.981 1.565 0.016 -0.013 0.042 -0.106 0.952 -1.527 0.039
H 1.239 -1.909 0.039 0.037 -0.001 -0.031 0.620 0.557 0.431 -0.005
H 2.897 -1.830 -0.012 -0.055 0.025 0.094 5.466 -2.320 -3.981 0.366
H 3.253 0.622 -0.922 0.008 0.002 0.085 -0.328 0.153 -0.601 0.027
H 1.595 0.215 -1.511 -0.007 -0.014 -0.051 -0.140 -0.411 -0.037 -0.004
H 2.492 2.702 0.273 0.068 0.018 0.101 -1.928 -1.442 -1.964 0.178
H 1.883 2.674 -1.539 -0.029 -0.004 -0.017 -0.201 -0.564 1.646 0.010
H 0.290 2.106 0.877 0.035 -0.009 0.042 -0.142 0.113 -1.243 0.029
H -2.668 1.885 -1.080 0.021 0.064 -0.006 0.383 -0.506 -0.198 0.012
H -2.071 2.252 0.487 0.000 0.026 -0.051 0.223 -0.771 -0.149 0.006
H -2.038 -0.452 -1.990 -0.023 0.045 0.038 0.016 -0.288 0.248 0.002
H -1.814 -2.889 -1.501 -0.001 0.018 -0.026 -0.061 -0.478 -0.422 -0.001
H -1.417 -1.931 2.624 -0.018 -0.011 -0.042 -0.011 -0.051 -0.214 -0.005
H -1.646 0.498 2.152 -0.025 0.019 0.033 -0.017 -1.113 -0.891 0.025

Sum of the work: 2.438 eV. Energy above the relaxed shape: 2.389 eV